Reaction enthalpies from bond strengths (calculated, isolated molecules, 298.15 K, bond dissociation enthalpies in kJ/mol, ±3 kJ/mol):

O=C(NCCO)c1cccc(C(F)(F)F)c1 + [H][H] → NCCO + O=Cc1cccc(C(F)(F)F)c1; broken N-C in O=C(NCCO)c1cccc(C(F)(F)F)c1 406, H-H in [H][H] 435; formed N-H in NCCO 420, C-H in O=Cc1cccc(C(F)(F)F)c1 382; ΔH 841 - 802 = 39 kJ/mol

O=C(NCCO)c1cccc(CO)c1 + Cl → O=C(NC(Cl)CO)c1cccc(CO)c1 + [H][H]; broken C-H in O=C(NCCO)c1cccc(CO)c1 391, Cl-H in Cl 431; formed C-Cl in O=C(NC(Cl)CO)c1cccc(CO)c1 336, H-H in [H][H] 435; ΔH 822 - 771 = 51 kJ/mol

O=C(NCCc1ccccc1)c1cccc(F)c1 + Cl → ClNCCc1ccccc1 + O=Cc1cccc(F)c1; broken N-C in O=C(NCCc1ccccc1)c1cccc(F)c1 412, Cl-H in Cl 431; formed N-Cl in ClNCCc1ccccc1 256, C-H in O=Cc1cccc(F)c1 382; ΔH 843 - 638 = 205 kJ/mol

O=C(NCCl)c1cccc(-c2ccccc2)c1 + OO → O=C(NC(O)Cl)c1cccc(-c2ccccc2)c1 + O; broken C-H in O=C(NCCl)c1cccc(-c2ccccc2)c1 395, O-O in OO 210; formed C-O in O=C(NC(O)Cl)c1cccc(-c2ccccc2)c1 400, H-O in O 496; ΔH 605 - 896 = -291 kJ/mol

O=C(NCCl)c1cccc(C(F)(F)F)c1 + [H][H] → O=C(NCCl)c1ccccc1 + FC(F)F; broken C-C in O=C(NCCl)c1cccc(C(F)(F)F)c1 460, H-H in [H][H] 435; formed C-H in O=C(NCCl)c1ccccc1 473, C-H in FC(F)F 446; ΔH 895 - 919 = -24 kJ/mol